Proton affinities (computed, isolated molecules, 298.15 K, machine-learned potential, ±1.9 kJ/mol)

CCNC(=O)NCCl

ion formed,atom,proton affinity (kJ/mol)
CCNC(=[OH+])NCCl,O,892

CCNC(=O)NCO

ion formed,atom,proton affinity (kJ/mol)
CCNC(=[OH+])NCO,O,911